## Proton affinities, calculated (gas phase, 298.15 K, ±0.5 kcal/mol)

### CC1CNCN1P(C)C

ion formed: atom | proton affinity (kcal/mol)
- CC1CNCN1[PH+](C)C: P | 234.8
- CC1CNC[NH+]1P(C)C: N | 230.1
- CC1C[NH2+]CN1P(C)C: N | 226.5

### CC(=O)NC1CCCC(C(F)(F)F)O1

- CC(=[OH+])NC1CCCC(C(F)(F)F)O1: O | 215.9

### O=C(OC1CCc2ccnnc2C1)C1CCCCN1

- O=C(OC1CCc2ccnnc2C1)C1CCCC[NH2+]1: N | 235.7
- O=C(OC1CCc2ccn[nH+]c2C1)C1CCCCN1: N | 227.7
- O=C(OC1CCc2cc[nH+]nc2C1)C1CCCCN1: N | 227.5
- [OH+]=C(OC1CCc2ccnnc2C1)C1CCCCN1: O | 211.4

### COP(=O)(O)OCC#N

- COP(O)(=[OH+])OCC#N: O | 202.9
- COP(=O)(O)OCC#[NH+]: N | 188.8
- C[OH+]P(=O)(O)OCC#N: O | 177.9
- COP(=O)([OH2+])OCC#N: O | 172.9
- COP(=O)(O)[OH+]CC#N: O | 169.5

### NC(=O)N1CC(C(=O)O)CC1=O

- NC(=[OH+])N1CC(C(=O)O)CC1=O: O | 212.1
- NC(=O)N1CC(C(=O)O)CC1=[OH+]: O | 209.1
- NC(=O)N1CC(C(O)=[OH+])CC1=O: O | 187.8

### COCOCCc1ccccc1

- C[OH+]COCCc1ccccc1: O | 205.7
- COC[OH+]CCc1ccccc1: O | 203.3